Heats of reaction (computed, isolated molecules, 298.15 K, from a machine-learned potential, ±1 kcal/mol)

reaction	type	ΔH (kcal/mol)	Gibbs energy of reaction (kcal/mol)	log10 K
O=C1CCC(Cc2ccccc2)CC1C(F)(F)F + nitric acid, O[N+](=O)[O-] = O=C1CCC(Cc2ccc([N+](=O)[O-])cc2)CC1C(F)(F)F + water, O	nitration of the aromatic ring with nitric acid	-30.3	-28.5	20.9
O=C1CCC(Cc2ccccc2)CC1C(F)(F)F + chlorine, ClCl = O=C1CCC(C(Cl)c2ccccc2)CC1C(F)(F)F + hydrogen chloride, Cl	chlorination of a saturated carbon	-29.2	-28.3	20.7